**Calculated bond dissociation enthalpy by substituent (gas phase, 298.15 K, from a machine-learned potential, ±2 kJ/mol)**

| substituent | molecule | product | bond dissociation enthalpy (kJ/mol) |
| --- | --- | --- | --- |
| chloro | COc1ccc(Cl)[nH]1 | COC1=CC=C(Cl)[N]1 + [H] | 319 |
| ethynyl | C#Cc1ccc(OC)[nH]1 | C#CC1=CC=C(OC)[N]1 + [H] | 333 |
| 2-oxopropyl | COc1ccc(CC(C)=O)[nH]1 | COC1=CC=C(CC(C)=O)[N]1 + [H] | 333 |
| cyano | COc1ccc(C#N)[nH]1 | COC1=CC=C(C#N)[N]1 + [H] | 344 |
| methylthio | COc1ccc(SC)[nH]1 | COC1=CC=C(SC)[N]1 + [H] | 318 |

| substituent | molecule | product | bond dissociation enthalpy (kJ/mol) |
| --- | --- | --- | --- |
| carboxymethyl | O=C(O)CCC(O)(O)c1ccncc1 | O=C(O)CC[C](O)c1ccncc1 + [OH] | 363 |
| 2-thienyl | OC(O)(Cc1cccs1)c1ccncc1 | [OH] + O[C](Cc1cccs1)c1ccncc1 | 369 |
| phenyl | OC(O)(Cc1ccccc1)c1ccncc1 | [OH] + O[C](Cc1ccccc1)c1ccncc1 | 370 |
| H | CC(O)(O)c1ccncc1 | C[C](O)c1ccncc1 + [OH] | 368 |
| 2-hydroxyethyl | OCCCC(O)(O)c1ccncc1 | OCCC[C](O)c1ccncc1 + [OH] | 363 |

| substituent | molecule | product | bond dissociation enthalpy (kJ/mol) |
| --- | --- | --- | --- |
| 2-furyl | O=C(O)COCOCc1ccco1 | O=C(O)COCO[CH]c1ccco1 + [H] | 363 |
| carboxymethyl | O=C(O)CCOCOCC(=O)O | O=C(O)C[CH]OCOCC(=O)O + [H] | 408 |
| 2-oxopropyl | CC(=O)CCOCOCC(=O)O | CC(=O)C[CH]OCOCC(=O)O + [H] | 411 |
| H | COCOCC(=O)O | [CH2]OCOCC(=O)O + [H] | 407 |
| trimethylsilyl | C[Si](C)(C)COCOCC(=O)O | C[Si](C)(C)[CH]OCOCC(=O)O + [H] | 383 |